Calculated positions (pm), relaxed molecules. Atoms in the order of the SMILES, hydrogens last

NCN1C(=O)CC(=O)NC1=O

atom x y z
N1 96.9 190.1 178.8
C2 -4.4 184.2 78.1
N3 -14.4 55.5 5.0
C4 -85.4 -47.3 64.8
O5 -134.1 -33.9 174.8
C6 -103.9 -173.7 -14.8
C7 -12.8 -194.4 -132.4
O8 -3.2 -299.3 -191.3
N9 59.0 -83.2 -171.0
C10 64.7 40.0 -108.0
O11 136.2 127.9 -149.9
H12 189.3 179.0 139.9
H13 81.6 121.1 250.8
H14 -101.5 199.6 123.7
H15 14.3 259.8 2.8
H16 -95.9 -259.1 51.9
H17 -206.4 -173.1 -52.6
H18 120.2 -93.1 -250.5

CCC(=O)OCF

atom x y z
C1 71.9 -213.1 46.3
C2 -19.8 -94.9 71.6
C3 12.8 22.9 -15.5
O4 100.2 29.2 -97.2
O5 -72.4 126.6 11.3
C6 -57.1 239.7 -69.4
F7 -127.1 222.0 -185.4
H8 175.5 -186.9 66.2
H9 44.3 -296.3 110.7
H10 65.3 -245.7 -57.2
H11 -124.4 -120.1 53.3
H12 -15.0 -61.2 175.2
H13 47.3 255.4 -94.9
H14 -101.2 322.4 -15.0

C[Si](C)(C)/C=C\[C@@H]1C[C@H]1C=O

atom x y z
C1 86.2 -194.0 41.0
Si2 38.7 -116.2 -122.2
C3 134.9 -198.3 -259.7
C4 -144.4 -138.7 -152.6
C5 84.2 65.4 -125.0
C6 43.6 160.6 -39.6
C7 -47.3 139.1 74.2
C8 -128.4 251.7 128.1
C9 -10.5 202.8 208.5
C10 -38.2 120.8 328.1
O11 -135.5 49.6 339.2
H12 192.2 -178.5 61.7
H13 68.0 -301.6 38.6
H14 29.4 -153.0 124.7
H15 112.6 -152.3 -356.1
H16 242.3 -189.9 -242.9
H17 110.3 -304.3 -266.8
H18 -169.8 -244.8 -155.9
H19 -173.6 -94.3 -247.9
H20 -204.8 -92.5 -74.6
H21 151.6 98.5 -203.7
H22 78.6 263.0 -51.5
H23 -91.6 41.1 84.9
H24 -225.5 227.7 168.7
H25 -118.0 348.3 80.8
H26 78.7 263.6 210.8
H27 36.3 126.4 409.1

O=N[C@@H](CF)CC1CCC1

atom x y z
O1 -265.2 -38.0 93.1
N2 -180.0 41.9 122.7
C3 -127.9 119.8 7.0
C4 -146.6 265.7 41.5
F5 -281.5 295.4 48.6
C6 20.3 86.9 -8.5
C7 46.9 -54.1 -57.2
C8 194.0 -98.0 -73.5
C9 152.6 -238.7 -25.3
C10 27.3 -174.7 38.1
H11 -185.3 93.3 -82.0
H12 -102.1 328.7 -35.4
H13 -102.0 288.2 138.3
H14 70.3 102.6 87.4
H15 63.5 158.2 -79.2
H16 -7.3 -72.0 -150.4
H17 256.9 -48.3 0.7
H18 240.0 -87.8 -171.5
H19 125.9 -302.6 -109.3
H20 221.0 -292.3 39.8
H21 45.9 -145.3 141.5
H22 -66.6 -229.1 33.3

C=CC[SiH2]S(C)(=O)=O

atom x y z
C1 154.6 -170.7 -19.3
C2 30.6 -188.4 26.7
C3 -93.3 -150.6 -48.4
Si4 -167.1 9.5 12.6
S5 -33.2 174.7 -49.1
C6 99.7 185.3 67.7
O7 -108.3 297.6 -38.7
O8 24.4 136.5 -176.3
H9 240.5 -198.7 39.9
H10 172.4 -127.8 -117.1
H11 16.4 -230.7 125.5
H12 -169.5 -228.5 -40.0
H13 -71.5 -136.5 -154.5
H14 -178.9 16.2 159.5
H15 -293.0 45.3 -54.3
H16 162.4 266.7 31.8
H17 59.1 208.9 165.7
H18 154.5 91.4 68.1

CC(C)[C@@H](N)Cc1ccc(Cl)cc1

atom x y z
C1 -231.0 -212.4 -151.6
C2 -197.2 -66.5 -122.2
C3 -311.9 -2.8 -44.2
C4 -64.2 -54.9 -47.3
N5 42.2 -118.1 -125.3
C6 -24.3 90.9 -23.1
C7 105.0 103.4 52.8
C8 223.9 137.7 -11.4
C9 344.0 145.1 58.5
C10 345.0 117.5 194.3
Cl11 494.1 125.6 282.2
C12 228.1 83.3 261.1
C13 109.1 76.8 189.8
H14 -158.1 -258.8 -217.7
H15 -328.3 -220.0 -199.9
H16 -235.5 -270.0 -58.9
H17 -184.9 -14.0 -217.4
H18 -300.7 104.9 -33.7
H19 -406.6 -21.1 -94.8
H20 -319.1 -46.2 55.8
H21 -77.5 -102.7 51.1
H22 27.6 -217.9 -131.3
H23 131.3 -104.9 -79.2
H24 -103.1 140.9 33.0
H25 -15.3 140.3 -120.0
H26 222.7 158.7 -117.5
H27 435.9 172.0 8.3
H28 230.9 62.8 367.1
H29 17.9 50.6 241.8